Bond strengths (computed, isolated molecules, 298.15 K, machine-learned potential, ±0.5 kcal/mol)

O=C(CC1CC1)NCF

bond  radicals formed                          bond dissociation enthalpy (kcal/mol)
C-C   O=[C]NCF + [CH2]C1CC1                    84.2
C-H   O=C([CH]C1CC1)NCF + [H] (hydrogen atom)  90.4
C-C   [CH2]C(=O)NCF + [CH]1CC1                 93.6
C-N   O=[C]CC1CC1 + [NH]CF                     94.2
C-H   O=C(CC1CC1)N[CH]F + [H] (hydrogen atom)  98.0
C-N   [NH]C(=O)CC1CC1 + [CH2]F                 99.7
C-H   O=C(C[C]1CC1)NCF + [H] (hydrogen atom)   106.3
C-F   [CH2]NC(=O)CC1CC1 + [F] (fluorine atom)  107.2
N-H   O=C(CC1CC1)[N]CF + [H] (hydrogen atom)   108.2
C-H   O=C(CC1[CH]C1)NCF + [H] (hydrogen atom)  108.8

C=CC(SC=Cc1cccs1)C(=C)C

bond  radicals formed                                    bond dissociation enthalpy (kcal/mol)
C-S   C=C[CH]C(=C)C + [S]C=Cc1cccs1                      39.4
C-H   C=C[C](SC=Cc1cccs1)C(=C)C + [H] (hydrogen atom)    77.7
C-C   C=C[CH]SC=Cc1cccs1 + C=[C]C                        81.4
C-C   [CH]=C (vinyl radical) + C=C(C)[CH]SC=Cc1cccs1     82.5
C-S   C=CC([S])C(=C)C + [CH]=Cc1cccs1                    87.8
C-H   [CH2]C(=C)C(C=C)SC=Cc1cccs1 + [H] (hydrogen atom)  88.5
C-C   C=[C]C(C=C)SC=Cc1cccs1 + [CH3] (methyl radical)    100.7
C-H   C=CC(SC=[C]c1cccs1)C(=C)C + [H] (hydrogen atom)    102.6
C-H   C=CC(S[C]=Cc1cccs1)C(=C)C + [H] (hydrogen atom)    103.0
C-H   C=[C]C(SC=Cc1cccs1)C(=C)C + [H] (hydrogen atom)    106.7
C-H   [CH]=CC(SC=Cc1cccs1)C(=C)C + [H] (hydrogen atom)   111.6
C-H   [CH]=C(C)C(C=C)SC=Cc1cccs1 + [H] (hydrogen atom)   112.2
C-H   C=CC(SC=Cc1[c]ccs1)C(=C)C + [H] (hydrogen atom)    114.0
C-H   C=CC(SC=Cc1c[c]cs1)C(=C)C + [H] (hydrogen atom)    115.4
C-H   C=CC(SC=Cc1cc[c]s1)C(=C)C + [H] (hydrogen atom)    117.5
C-C   [CH]=CSC(C=C)C(=C)C + [c]1cccs1                    123.2

FCC1CSCS1

bond  radicals formed                     bond dissociation enthalpy (kcal/mol)
C-C   [CH2]F + [CH]1CSCS1                 84.8
C-H   FCC1CS[CH]S1 + [H] (hydrogen atom)  87.4
C-H   FC[C]1CSCS1 + [H] (hydrogen atom)   92.9
C-H   FCC1[CH]SCS1 + [H] (hydrogen atom)  93.5
C-H   F[CH]C1CSCS1 + [H] (hydrogen atom)  100.5
C-F   [F] (fluorine atom) + [CH2]C1CSCS1  112.8

CC1CCN(S(C)(=O)=O)C1

bond  radicals formed                                 bond dissociation enthalpy (kcal/mol)
N-S   CC1CC[N]C1 + C[S](=O)=O                         69.7
C-S   CC1CCN([S](=O)=O)C1 + [CH3] (methyl radical)    72.8
C-C   [CH3] (methyl radical) + CS(=O)(=O)N1C[CH]CC1   88.3
C-H   CC1[CH]N(S(C)(=O)=O)CC1 + [H] (hydrogen atom)   92.8
C-H   CC1C[CH]N(S(C)(=O)=O)C1 + [H] (hydrogen atom)   92.9
C-H   C[C]1CCN(S(C)(=O)=O)C1 + [H] (hydrogen atom)    96.3
C-H   CC1[CH]CN(S(C)(=O)=O)C1 + [H] (hydrogen atom)   99.3
C-H   [CH2]C1CCN(S(C)(=O)=O)C1 + [H] (hydrogen atom)  101.8
C-H   [CH2]S(=O)(=O)N1CCC(C)C1 + [H] (hydrogen atom)  103.0

CC(C)(C)c1ccccc1OC12CCCCC13NCCC3NCC2

bond  radicals formed                                                 bond dissociation enthalpy (kcal/mol)
C-O   CC(C)(C)c1ccccc1[O] + C1CCC23NCCC2NCC[C]3C1                     59.1
C-C   [CH3] (methyl radical) + C[C](C)c1ccccc1OC12CCCCC13NCCC3NCC2    78.7
C-H   CC(C)(C)c1ccccc1OC12C[CH]NC3CCNC31CCCC2 + [H] (hydrogen atom)   92.1
C-H   CC(C)(C)c1ccccc1OC12CCCCC13N[CH]CC3NCC2 + [H] (hydrogen atom)   92.5
C-H   CC(C)(C)c1ccccc1OC12CCCCC13NCC[C]3NCC2 + [H] (hydrogen atom)    93.8
N-H   CC(C)(C)c1ccccc1OC12CCCCC13[N]CCC3NCC2 + [H] (hydrogen atom)    94.0
C-O   CC(C)(C)c1[c]cccc1 + [O]C12CCCCC13NCCC3NCC2                     94.2
N-H   CC(C)(C)c1ccccc1OC12CCCCC13NCCC3[N]CC2 + [H] (hydrogen atom)    96.2
C-H   CC(C)(C)c1ccccc1OC12[CH]CCCC13NCCC3NCC2 + [H] (hydrogen atom)   96.6
C-C   C[C](C)C (tert-butyl radical) + [c]1ccccc1OC12CCCCC13NCCC3NCC2  96.8
C-H   CC(C)(C)c1ccccc1OC12CCC[CH]C13NCCC3NCC2 + [H] (hydrogen atom)   96.9
C-H   CC(C)(C)c1ccccc1OC12[CH]CNC3CCNC31CCCC2 + [H] (hydrogen atom)   98.7
C-H   CC(C)(C)c1ccccc1OC12CCCCC13NC[CH]C3NCC2 + [H] (hydrogen atom)   99.6
C-H   CC(C)(C)c1ccccc1OC12CC[CH]CC13NCCC3NCC2 + [H] (hydrogen atom)   100.6
C-H   CC(C)(C)c1ccccc1OC12C[CH]CCC13NCCC3NCC2 + [H] (hydrogen atom)   101.6
C-H   [CH2]C(C)(C)c1ccccc1OC12CCCCC13NCCC3NCC2 + [H] (hydrogen atom)  102.6
C-H   CC(C)(C)c1ccc[c]c1OC12CCCCC13NCCC3NCC2 + [H] (hydrogen atom)    109.5
C-H   CC(C)(C)c1[c]cccc1OC12CCCCC13NCCC3NCC2 + [H] (hydrogen atom)    111.9
C-H   CC(C)(C)c1cc[c]cc1OC12CCCCC13NCCC3NCC2 + [H] (hydrogen atom)    114.6
C-H   CC(C)(C)c1c[c]ccc1OC12CCCCC13NCCC3NCC2 + [H] (hydrogen atom)    115.4

COc1ccc(C#N)nc1

bond  radicals formed                            bond dissociation enthalpy (kcal/mol)
C-O   [CH3] (methyl radical) + N#Cc1ccc([O])cn1  67.8
C-H   [CH2]Oc1ccc(C#N)nc1 + [H] (hydrogen atom)  98.6
C-O   C[O] (methoxy radical) + N#Cc1cc[c]cn1     103.2
C-H   COc1[c]nc(C#N)cc1 + [H] (hydrogen atom)    106.5
C-H   COc1[c]cc(C#N)nc1 + [H] (hydrogen atom)    113.0
C-H   COc1c[c]c(C#N)nc1 + [H] (hydrogen atom)    113.9
C-C   COc1cc[c]nc1 + [C]#N                       127.8

C#Cc1cn[nH]c1[N+](=O)[O-]

bond  radicals formed                                     bond dissociation enthalpy (kcal/mol)
C-N   C#Cc1[c][nH]nc1 + O=[N+][O-]                        74.9
N-H   C#CC1=C([N+](=O)[O-])[N]N=C1 + [H] (hydrogen atom)  107.3
C-H   C#Cc1[c]n[nH]c1[N+](=O)[O-] + [H] (hydrogen atom)   119.2
C-H   [C]#Cc1cn[nH]c1[N+](=O)[O-] + [H] (hydrogen atom)   132.6
C-C   [C]#C + O=[N+]([O-])c1[c]cn[nH]1                    147.1